## Computed isomers (gas phase, 298.15 K, machine-learned potential, ±0.2 kcal/mol)

### C8H10FN

isomer	relative enthalpy (kcal/mol)
N#CC/C=C(\CF)C1CC1	1.3
N#CC/C=C(/CF)C1CC1	0.0

### C8H14BrN

isomer	relative enthalpy (kcal/mol)
Br[C@H]1CC[C@H]2NCCC[C@@H]12	2.8
Br[C@H]1CC[C@@H]2NCCC[C@@H]12	1.8
Br[C@H]1CC[C@H]2NCCC[C@H]12	1.4
Br[C@H]1CC[C@@H]2NCCC[C@H]12	0.0